# Computed isomers (gas phase, 298.15 K)

## C15H16O (±0.011 eV)

isomer: relative enthalpy (eV)
C=CC[C@@H]1C=C[C@H](Oc2ccccc2)C=C1: 0.002
C=CC[C@@H]1C=C[C@@H](Oc2ccccc2)C=C1: 0.000

## C7H9NO5 (±0.01 eV)

C=C(CO/C=C\CC(=O)O)[N+](=O)[O-]: 0.020
C=C(CO/C=C/CC(=O)O)[N+](=O)[O-]: 0.000

## C15H22BrN3 (±0.04 eV)

C[C@H]1CC[C@@H]1[C@H](C)/C(=C\Br)c1cc2c([nH]1)C[C@H]2NN: 3.575
C[C@H](c1nccnn1)[C@H]1C[C@@H]2CCCC[C@@H]2C[C@H]1Br: 0.000

## C10H12ClF4N3O3S2 (±0.014 eV)

CS[C@](F)(SCO)[C@](CCl)(CC(=O)O)c1ncnn1C(F)(F)F: 0.021
CS[C@](F)(SCO)[C@@](CCl)(CC(=O)O)c1ncnn1C(F)(F)F: 0.000

## C12H25N3O (±0.03 eV)

CN(C)[C@H]1CCCO[C@@H]1CN1CCCNC1: 2.372
CCO[C@H](N)[C@H]1C[C@@H]2CC[C@H](NN)C[C@@H]2C1: 1.812
CN(C1CCCCC1)[C@]1(N)NCC[C@@H]1CO: 1.437
CN[C@H]1CC[C@@H](CNC(N)=O)[C@@H](C(C)C)C1: 0.000

## C14H27NO2SSi (±0.013 eV)

COC(=O)[C@H]1C[C@H]2C[C@H]([Si](C)(C)C)N[C@H](SC)[C@@H]2C1: 0.327
COC(=O)[C@H]1C[C@H]2C[C@@H]([Si](C)(C)C)N[C@H](SC)[C@@H]2C1: 0.038
COC(=O)[C@H]1C[C@H]2C[C@@H]([Si](C)(C)C)N[C@H](SC)[C@H]2C1: 0.028
COC(=O)[C@H]1C[C@H]2C[C@H]([Si](C)(C)C)N[C@H](SC)[C@H]2C1: 0.000

## C7H9NO4 (±0.01 eV)

C=C[C@H](C=O)OC/C=C\[N+](=O)[O-]: 0.057
C=C[C@H](C=O)OC/C=C/[N+](=O)[O-]: 0.000

## C12H16ClNO (±0.03 eV)

Cc1ccc(CN(C)C(=O)CCCl)cc1: 0.472
CC(C)(C)[C@H](Cl)NC(=O)c1ccccc1: 0.000